Cube of single atoms of Al and O, Al8O10, calculated

Start (Å):
O (0.06, 0.08, 0.05); Al (3.66, 0.02, 0.07); Al (3.67, 1.57, 0.02); O (3.73, 3.33, 0.05); O (2.41, 3.66, 0.05); Al (0.67, 3.80, 0.01); O (0.01, 2.47, 0.00); O (0.02, 0.09, 2.90); O (2.52, 0.06, 3.70); O (3.69, 0.67, 3.75); Al (3.79, 2.38, 3.70); Al (3.35, 3.69, 3.79); Al (1.63, 3.75, 3.80); Al (0.07, 3.54, 3.69); O (-0.09, 1.69, 3.76); O (3.68, -0.06, 1.91); O (3.69, 3.65, 1.89); Al (0.05, 3.73, 1.82)

Relaxed: Al8O10
Energy released: 70.8 eV, ±2%


Cube of single atoms of O and P, P8O10

Start (Å):
O -0.03 0.03 0.03
O 3.04 -0.08 -0.07
P 3.28 1.37 0.01
O 3.11 2.70 -0.02
P 2.00 3.07 -0.04
O 0.57 3.13 0.12
P -0.06 2.10 0.05
O 0.04 -0.02 2.33
P 2.14 0.10 3.16
O 3.09 0.53 3.15
P 3.16 1.88 3.16
O 2.78 3.16 3.13
P 1.36 3.16 3.24
O 0.09 3.03 3.08
P -0.04 1.43 3.11
O 3.12 -0.07 1.61
P 3.07 3.17 1.60
O 0.05 3.00 1.57

Relaxed: P8O10
Energy released: 2286 kcal/mol, ±2%

Relaxed positions (Å):
O (-0.00, 0.04, -0.44); O (2.85, 0.80, -1.45); P (3.46, 2.00, -0.91); O (4.79, 2.59, -1.02); P (2.15, 3.32, 0.26); O (0.77, 2.41, 0.22); P (0.35, 0.94, 0.62); O (0.18, 0.08, 3.61); P (1.62, -0.33, 3.00); O (2.61, 0.68, 3.80); P (3.12, 2.24, 3.85); O (3.55, 4.53, 2.78); P (1.51, 3.46, 3.04); O (0.18, 2.59, 3.44); P (-0.83, 1.33, 3.27); O (1.55, 0.53, 1.58); P (3.76, 3.27, 1.94); O (-0.85, 1.19, 1.64)


Pair of linked rings of single atoms of Si, Si24

Start (Å):
Si (4.27, 0.06, -0.07); Si (3.66, 2.16, -0.02); Si (1.98, 3.46, -0.01); Si (-0.02, 4.13, -0.05); Si (-2.13, 3.80, 0.12); Si (-3.59, 2.15, -0.00); Si (-4.07, -0.08, 0.04); Si (-3.59, -2.06, 0.01); Si (-2.24, -3.77, 0.07); Si (0.02, -4.06, 0.09); Si (2.11, -3.52, 0.01); Si (3.53, -2.01, -0.01); Si (8.67, 0.10, 0.02); Si (7.86, -0.03, 1.99); Si (6.32, 0.00, 3.53); Si (4.38, -0.03, 4.09); Si (2.17, 0.04, 3.74); Si (0.83, -0.05, 2.02); Si (0.24, -0.10, -0.09); Si (0.83, -0.00, -2.12); Si (2.15, -0.10, -3.86); Si (4.39, -0.05, -4.06); Si (6.32, -0.13, -3.45); Si (7.76, 0.13, -2.00)

Relaxed: Si24
Energy released: 3006 kJ/mol, ±2%

Relaxed positions (Å):
Si 3.82 0.58 -0.61
Si 4.04 2.85 0.17
Si 2.11 2.28 1.48
Si 0.01 3.07 0.48
Si -0.29 1.84 -1.70
Si -1.34 1.30 0.86
Si -2.65 -0.62 0.78
Si -1.24 -0.38 -1.13
Si -0.46 -2.32 -2.36
Si 0.59 -2.45 -0.29
Si 2.88 -2.69 -0.23
Si 3.49 -0.96 1.18
Si 7.49 -0.84 -1.84
Si 6.35 0.39 -0.32
Si 5.12 1.30 1.51
Si 4.36 -0.05 3.28
Si 2.45 1.55 3.76
Si 1.71 -0.10 2.36
Si -0.32 -0.99 1.33
Si 1.03 0.67 0.02
Si 2.02 0.88 -2.20
Si 1.76 -1.46 -2.23
Si 3.71 -2.80 -2.46
Si 5.21 -0.98 -1.87


Snake of single atoms of C and F, C7F4

Start (Å):
C -0.08 -0.03 0.07
F 1.75 1.74 -0.00
C 2.86 1.08 -0.05
C 3.46 -0.12 -0.08
F 4.18 -1.29 0.08
C 5.40 -1.61 0.04
F 6.29 -0.90 -0.02
F 7.10 0.27 -0.09
C 7.81 1.40 -0.04
C 8.95 1.69 0.07
C 10.04 0.53 0.02

Relaxed: 2 C3F and CF2 (difluorocarbene)
Energy released: 2054 kJ/mol, ±2%

Relaxed positions (Å):
C (3.47, 0.29, 0.24); F (0.64, 2.55, -0.35); C (1.85, 2.26, -0.04); C (2.54, 1.16, 0.04); F (4.54, -2.84, 0.97); C (5.07, -2.47, -0.15); F (6.16, -1.85, 0.18); F (6.58, 1.06, -0.03); C (7.74, 1.04, -0.59); C (8.95, 0.84, -0.17); C (10.24, 0.73, -0.10)

Heated to 2200 K, 1.5 ps at each temperature: C6F2 and CF2 (difluorocarbene)


Spiral of single atoms of F and Li, Li19F9

Start (Å):
Li (-1.95, -0.09, -0.05); Li (-1.44, -1.98, -0.01); Li (0.26, -2.80, 0.03); Li (2.02, -2.62, -0.01); Li (3.49, -1.12, -0.01); F (3.82, 0.78, -0.03); F (3.17, 2.67, -0.09); Li (1.82, 3.97, 0.01); Li (0.11, 4.67, -0.07); Li (-1.81, 4.46, -0.02); Li (-3.70, 3.63, -0.09); F (-4.75, 2.26, 0.00); Li (-5.56, 0.46, -0.02); F (-5.58, -1.52, -0.07); F (-5.07, -3.37, 0.03); Li (-3.75, -4.91, -0.04); F (-2.18, -5.98, -0.01); Li (-0.36, -6.51, -0.15); F (1.70, -6.52, 0.01); Li (3.62, -6.03, 0.10); Li (5.03, -4.84, 0.06); Li (6.36, -3.43, -0.06); Li (7.26, -1.60, -0.10); Li (7.46, 0.37, 0.01); Li (7.37, 2.32, 0.07); F (6.62, 4.06, -0.04); Li (5.54, 5.71, -0.13); F (4.30, 7.06, 0.02)

Relaxed: Li19F9
Energy released: 806 kcal/mol, ±2%

Heated to 2200 K, 1.5 ps at each temperature: Li13F6, Li2F2, Li2F and 2 Li


Stick-man of single atoms of C, C19

Start (Å):
C 1.71 -0.08 0.00
C 0.85 1.56 -0.02
C -0.97 1.49 -0.10
C -1.71 -0.05 -0.04
C -0.84 -1.51 0.03
C 0.84 -1.48 -0.05
C -0.01 -3.53 0.06
C -0.01 -5.18 0.08
C -0.02 -6.95 0.01
C -4.17 -2.01 0.03
C -2.40 -2.66 -0.00
C 2.45 -2.66 0.09
C 4.10 -1.99 0.00
C -2.75 -11.56 -0.06
C -2.09 -10.31 0.05
C -1.16 -9.04 -0.03
C 1.35 -8.92 -0.01
C 1.98 -10.34 -0.04
C 3.02 -11.62 0.10

Relaxed: C19
Energy released: 4799 kJ/mol, ±2%